## Heats of reaction (computed, isolated molecules, 298.15 K, from a machine-learned potential, ±0.03 eV)

reaction: type | ΔH (eV) | Gibbs energy of reaction (eV)
C#CCC=COCC=C + [H][H] → C=CCC=COCC=C: hydrogenation of the C#C bond to C=C | -1.772 | -1.388
C#CCC=COCC=C + BrBr → C#CCC(Br)C(Br)OCC=C: addition of bromine to the C=C bond | -1.283 | -0.780
C#CCCOC=C + C → C#CC + C=COCC: exchange of groups with methane | 0.062 | 0.018
C#CCCOC=C + Br → C#CCCOC(C)Br: addition of hydrogen bromide to the C=C bond | -0.806 | -0.343
C#CCCOC=CC#N + C → C#CCC + COC=CC#N: exchange of groups with methane | 0.208 | 0.132
C#CCCOC=CC#N + [H][H] → C#CCCOCCC#N: hydrogenation of the C=C bond | -1.003 | -0.642
C#CCCOC=CC1CCC1 + [H][H] → C=CCCOC=CC1CCC1: hydrogenation of the C#C bond to C=C | -1.733 | -1.348
C#CCCOC=CC1CCC1 + ClCl → C#CCCOC=CC1CC(Cl)C1 + Cl: chlorination of a saturated carbon | -1.398 | -1.365
C#CCOC=CC(C)(C)C + [H][H] → C#CCOCCC(C)(C)C: hydrogenation of the C=C bond | -1.135 | -0.778
C#CCOC=CC(C)(C)C + O → C#CCOC(O)CC(C)(C)C: addition of water to the C=C bond | -0.682 | -0.187
C(=COc1ccccc1)OCOc1ccccc1 + Cl → ClC(COCOc1ccccc1)Oc1ccccc1: addition of hydrogen chloride to the C=C bond | -0.774 | -0.289
C(=COc1ccccc1)OCOc1ccccc1 + Br → BrC(COCOc1ccccc1)Oc1ccccc1: addition of hydrogen bromide to the C=C bond | -0.742 | -0.257
C(=Cc1ccccc1)OCc1ccco1 + Br → BrC(COCc1ccco1)c1ccccc1: addition of hydrogen bromide to the C=C bond | -0.502 | -0.036
C(=Cc1ccccc1)OCc1ccco1 + O → OC(Cc1ccccc1)OCc1ccco1: addition of water to the C=C bond | -0.654 | -0.156
C(=Cc1ccncc1)OCc1ccccc1 + Cl → ClC(Cc1ccncc1)OCc1ccccc1: addition of hydrogen chloride to the C=C bond | -0.702 | -0.233
C(=Cc1ccncc1)OCc1ccccc1 + ClCl → Clc1cc(C=COCc2ccccc2)ccn1 + Cl: chlorination of the aromatic ring | -1.351 | -1.317
C=C(C)C=COCC(=C)C + ClCl → C=C(C)COC=CC(=C)CCl + Cl: chlorination of a saturated carbon | -1.156 | -1.111
C=C(C)C=COCC(=C)C + Br → C=C(C)COC=CC(C)CBr: addition of hydrogen bromide to the C=C bond | -0.496 | -0.031
C=C(C)COC=CS(C)(=O)=O + C → C=CC + CCOC=CS(C)(=O)=O: exchange of groups with methane | 0.188 | 0.078
C=C(C)COC=CS(C)(=O)=O + [H][H] → CC(C)COC=CS(C)(=O)=O: hydrogenation of the C=C bond | -1.298 | -0.925
C=CC=COCC(F)F + Cl → C=CC(Cl)COCC(F)F: addition of hydrogen chloride to the C=C bond | -0.289 | 0.164
C=CC=COCC(F)F + ClCl → C=CC=COC(Cl)C(F)F + Cl: chlorination of a saturated carbon | -1.190 | -1.152
C=CC=COCc1ccc(C(F)(F)F)cc1 + Br → C=CC(Br)COCc1ccc(C(F)(F)F)cc1: addition of hydrogen bromide to the C=C bond | -0.429 | 0.038
C=CC=COCc1ccc(C(F)(F)F)cc1 + BrBr → C=CC(Br)C(Br)OCc1ccc(C(F)(F)F)cc1: addition of bromine to the C=C bond | -1.104 | -0.591